**Isomers (computed, gas phase, 298.15 K)**

C13H20N4O (±0.012 eV):

{"isomer": "O=C(Nc1cnc[nH]1)[C@]12CCCC[C@H]1CCNC2", "delta_h_relative_to_the_lowest_isomer_listed_ev": 0.000}
{"isomer": "O=C(Nc1cnc[nH]1)[C@]12CCCC[C@@H]1CCNC2", "delta_h_relative_to_the_lowest_isomer_listed_ev": 0.011}

C5H5NO2S (±0.018 eV):

{"isomer": "Cc1csc(C(=O)O)n1", "delta_h_relative_to_the_lowest_isomer_listed_ev": 0.000}
{"isomer": "CC(=O)c1nc(O)cs1", "delta_h_relative_to_the_lowest_isomer_listed_ev": 0.583}
{"isomer": "COC(=O)c1nccs1", "delta_h_relative_to_the_lowest_isomer_listed_ev": 0.703}
{"isomer": "COc1nc(C=O)cs1", "delta_h_relative_to_the_lowest_isomer_listed_ev": 1.315}

C7H13NO2 (±0.009 eV):

{"isomer": "CC(=O)O[C@H]1N[C@H]1C(C)C", "delta_h_relative_to_the_lowest_isomer_listed_ev": 0.000}
{"isomer": "CC(=O)O[C@H]1N[C@@H]1C(C)C", "delta_h_relative_to_the_lowest_isomer_listed_ev": 0.024}